Computed binding of pairs of molecules (isolated molecules, best geometry found, against the relaxed molecules far apart, machine-learned potential, ±0.004 eV):

pair                                              energy gained on contact (eV)  closest contact
ethane, CC with chloromethane, CCl                0.059                          H···H 2.54 Å
CC[C@@H](O)Br with trimethylamine, CN(C)C         0.170                          H···N 2.44 Å
O=CCC(=O)Br with acetylene, C#C                   0.173                          O···H 2.62 Å
BrC1CCC1 with acetamide, CC(N)=O                  0.237                          H···O 2.48 Å
CCNC(N)=S with furan, c1ccoc1                     0.247                          H···O 2.26 Å
N#CC[N+](=O)[O-] with fluorobenzene, Fc1ccccc1    0.286                          H···C 2.58 Å
urea, NC(N)=O with bromine, BrBr                  0.307                          O···Br 2.58 Å
C#CC[N+](=O)[O-] with benzonitrile, N#Cc1ccccc1   0.311                          H···N 2.38 Å
CSCN=C=N with acetone, CC(C)=O                    0.330                          H···O 2.43 Å
bromide, [Br-] with fluoromethane, CF             0.375                          Br···H 3.18 Å
CO[SiH2]C(=O)O with uracil, O=c1cc[nH]c(=O)[nH]1  0.484                          H···O 1.75 Å
OCCN=C=S with 2-pyridone, O=c1cccc[nH]1           0.687                          H···O 1.71 Å